# Bond dissociation enthalpy by substituent, calculated (isolated molecules, 298.15 K, from a machine-learned potential, ±0.03 eV)

substituent: molecule; product; bond dissociation enthalpy (eV)
phenyl: CN(C)c1cccc(-c2ccccc2)c1; CN(C)c1[c]c(-c2ccccc2)ccc1 + [H]; 4.817
acetoxy: CC(=O)Oc1cccc(N(C)C)c1; CC(=O)Oc1[c]c(N(C)C)ccc1 + [H]; 4.828
methoxy: COc1cccc(N(C)C)c1; COc1[c]c(N(C)C)ccc1 + [H]; 4.832
acetyl: CC(=O)c1cccc(N(C)C)c1; CC(=O)c1[c]c(N(C)C)ccc1 + [H]; 4.813
cyclopropyl: CN(C)c1cccc(C2CC2)c1; CN(C)c1[c]c(C2CC2)ccc1 + [H]; 4.798
formyl: CN(C)c1cccc(C=O)c1; CN(C)c1[c]c(C=O)ccc1 + [H]; 4.884
H: CN(C)c1ccccc1; CN(C)c1[c]cccc1 + [H]; 4.819
vinyl: C=Cc1cccc(N(C)C)c1; C=Cc1[c]c(N(C)C)ccc1 + [H]; 4.805
hydroxymethyl: CN(C)c1cccc(CO)c1; CN(C)c1[c]c(CO)ccc1 + [H]; 4.837
isopropyl: CC(C)c1cccc(N(C)C)c1; CC(C)c1[c]c(N(C)C)ccc1 + [H]; 4.792
methylsulfonyl: CN(C)c1cccc(S(C)(=O)=O)c1; CN(C)c1[c]c(S(C)(=O)=O)ccc1 + [H]; 4.904
acetamido: CC(=O)Nc1cccc(N(C)C)c1; CC(=O)Nc1[c]c(N(C)C)ccc1 + [H]; 4.825
chloro: CN(C)c1cccc(Cl)c1; CN(C)c1[c]c(Cl)ccc1 + [H]; 4.902
mercapto: CN(C)c1cccc(S)c1; CN(C)c1[c]c(S)ccc1 + [H]; 4.835
nitro: CN(C)c1cccc([N+](=O)[O-])c1; CN(C)c1[c]c([N+](=O)[O-])ccc1 + [H]; 4.947
fluoro: CN(C)c1cccc(F)c1; CN(C)c1[c]c(F)ccc1 + [H]; 4.945
ethyl: CCc1cccc(N(C)C)c1; CCc1[c]c(N(C)C)ccc1 + [H]; 4.816
tert-butyl: CN(C)c1cccc(C(C)(C)C)c1; CN(C)c1[c]c(C(C)(C)C)ccc1 + [H]; 4.751
carbamoyl: CN(C)c1cccc(C(N)=O)c1; CN(C)c1[c]c(C(N)=O)ccc1 + [H]; 4.790
hydroxy: CN(C)c1cccc(O)c1; CN(C)c1[c]c(O)ccc1 + [H]; 4.876